Conformers (computed, gas phase, atoms numbered as in the SMILES, hydrogens last, ±0.4 kJ/mol):

**CC(=O)OOCCCO**

| conformer | shape | relative energy (kJ/mol) |
| --- | --- | --- |
| 1 | C1-C2-O4-O5 178°; C2-O4-O5-C6 91°; O4-O5-C6-C7 -170°; O5-C6-C7-C8 56°; C6-C7-C8-O9 51°; hydrogen bond O9-H···O3 2.02 Å | 0.00 |
| 2 | C1-C2-O4-O5 -177°; C2-O4-O5-C6 -91°; O4-O5-C6-C7 170°; O5-C6-C7-C8 -56°; C6-C7-C8-O9 -52°; hydrogen bond O9-H···O3 2.02 Å | 0.20 |
| 3 | C1-C2-O4-O5 -175°; C2-O4-O5-C6 -146°; O4-O5-C6-C7 72°; O5-C6-C7-C8 54°; C6-C7-C8-O9 -80°; hydrogen bond O9-H···O3 2.12 Å | 8.02 |
| 4 | C1-C2-O4-O5 177°; C2-O4-O5-C6 114°; O4-O5-C6-C7 -74°; O5-C6-C7-C8 -64°; C6-C7-C8-O9 -65° | 11.32 |
| 5 | C1-C2-O4-O5 -178°; C2-O4-O5-C6 -90°; O4-O5-C6-C7 -176°; O5-C6-C7-C8 68°; C6-C7-C8-O9 64° | 14.55 |

**CC#CC/C(=N\CCOC)OC**

| conformer | shape | relative energy (kJ/mol) |
| --- | --- | --- |
| 1 | C3-C4-C5-N6 -77°; C5-N6-C7-C8 -100°; N6-C7-C8-O9 70°; C7-C8-O9-C10 -175°; C4-C5-O11-C12 -178° | 0.00 |
| 2 | C3-C4-C5-N6 -75°; C5-N6-C7-C8 -101°; N6-C7-C8-O9 70°; C7-C8-O9-C10 -176°; C4-C5-O11-C12 -179° | 0.02 |
| 3 | C3-C4-C5-N6 80°; C5-N6-C7-C8 100°; N6-C7-C8-O9 -71°; C7-C8-O9-C10 176°; C4-C5-O11-C12 178° | 0.10 |
| 4 | C3-C4-C5-N6 79°; C5-N6-C7-C8 -174°; N6-C7-C8-O9 -179°; C7-C8-O9-C10 180°; C4-C5-O11-C12 178° | 5.91 |
| 5 | C3-C4-C5-N6 -81°; C5-N6-C7-C8 176°; N6-C7-C8-O9 179°; C7-C8-O9-C10 -180°; C4-C5-O11-C12 -178° | 5.97 |

**CCCC#CBr**

| conformer | shape | relative energy (kJ/mol) |
| --- | --- | --- |
| 1 | C1-C2-C3-C4 63° | 0.00 |
| 2 | C1-C2-C3-C4 -180° | 0.49 |

**CC(C)(C)C/C=C\[SiH3]**

| conformer | shape | relative energy (kJ/mol) |
| --- | --- | --- |
| 1 | C1-C2-C5-C6 55°; C2-C5-C6-C7 103° | 0.00 |
| 2 | C1-C2-C5-C6 -56°; C2-C5-C6-C7 -105° | 0.00 |
| 3 | C1-C2-C5-C6 177°; C2-C5-C6-C7 105° | 0.18 |